# Interaction energies of C#C and C[N+](=O)[O-], C···O, computed (gas phase, molecules kept rigid in the shapes that they have in contact, zero with the same shapes far apart, ±0.004 eV)

| distance (Å) | energy (eV) |
| --- | --- |
| 2.81 | -0.062 |
| 3.01 | -0.121 |
| 3.21 | -0.134 |
| 3.41 | -0.127 |
| 3.61 | -0.111 |
| 3.91 | -0.086 |
| 4.21 | -0.065 |
| 4.71 | -0.040 |
| 5.21 | -0.025 |
| 6.21 | -0.011 |
| 7.21 | -0.006 |
| 9.21 | -0.002 |